## Bonds broken and formed (computed, gas phase, 298.15 K, bond dissociation enthalpies in kJ/mol, ±2 kJ/mol)

CCc1cnccc1F + water, O -> CC(O)c1cnccc1F + hydrogen, [H][H]: ΔH 82.6 kJ/mol
  broken: C-H in CCc1cnccc1F 369.7, O-H in water, O 496.4
  formed: C-O in CC(O)c1cnccc1F 348.1, H-H in hydrogen, [H][H] 435.4